## Enthalpies of isomers, calculated (isolated molecules, 298.15 K)

### C2H5BClNO3 (±0.18 kcal/mol)

isomer: relative enthalpy (kcal/mol)
O/N=C(\CCl)B(O)O: 0.0
O/N=C(/CCl)B(O)O: 0.0

### C9H13F3O (±0.2 kcal/mol)

CC[C@H]1C=CCC[C@@H]1OC(F)(F)F: 0.0
CC[C@H]1C=CCC[C@H]1OC(F)(F)F: 0.9

### C10H6F6O (±0.3 kcal/mol)

FC(F)(F)O/C=C\c1ccc(C(F)(F)F)cc1: 0.0
FC(F)(F)O/C=C/c1ccc(C(F)(F)F)cc1: 0.4

### C15H13NO2 (±0.3 kcal/mol)

O=C(/C=C(/O)c1ccncc1)Cc1ccccc1: 13.6
O=C(/C=C(\O)c1ccncc1)Cc1ccccc1: 0.0

### C9H16S (±0.2 kcal/mol)

CS[C@H]1C[C@H]1/C=C\C(C)C: 1.3
CS[C@H]1C[C@@H]1/C=C/C(C)C: 0.7
CS[C@H]1C[C@@H]1/C=C\C(C)C: 0.6
CS[C@H]1C[C@H]1/C=C/C(C)C: 0.0

### C10H14BrNOS (±0.2 kcal/mol)

C[S@](=O)CC[C@H](Br)c1ccc(N)cc1: 0.6
C[S@](=O)CC[C@@H](Br)c1ccc(N)cc1: 0.0

### C4H9FNOP (±0.4 kcal/mol)

CP(C)[C@H](CF)N=O: 20.2
CP(C)C[C@H](F)N=O: 18.6
CP(C)C/C(F)=N\O: 0.0

### C10H21N5O3S (±0.3 kcal/mol)

CNC[C@H]1CN[C@H](N)[C@H](SC[N+](=O)[O-])[C@@H]1NC(C)=O: 0.0
CNC[C@H]1CN[C@@H](N)[C@H](SC[N+](=O)[O-])[C@H]1NC(C)=O: 2.7
CNC[C@H]1CN[C@H](N)[C@@H](SC[N+](=O)[O-])[C@@H]1NC(C)=O: 3.0
CNC[C@H]1CN[C@H](N)[C@H](SC[N+](=O)[O-])[C@H]1NC(C)=O: 5.4